Enthalpies of isomers of C6H9ClS, calculated (gas phase, 298.15 K, machine-learned potential, ±0.18 kcal/mol):

| isomer | relative enthalpy (kcal/mol) |
| --- | --- |
| C=C(/C=C/CCl)SC | 0.0 |
| C=C(/C=C\CCl)SC | 2.1 |